Geometry (computed, isolated molecules, Å, at the energy minimum)

16
C4H7NO4
N 1.29 -0.77 1.54
H 1.40 -0.83 -0.56
H -0.54 2.96 -1.04
C -0.08 0.61 0.02
H 0.52 -2.50 1.57
O -0.17 0.93 -1.26
H -1.98 1.93 -1.18
H 2.25 -0.45 1.50
H -0.95 2.22 -2.61
O -0.54 1.25 0.93
O -0.18 -2.83 0.97
C -0.34 -1.86 0.06
H 0.79 -0.16 2.17
C -0.97 2.10 -1.53
O -1.16 -1.90 -0.81
C 0.66 -0.70 0.23

Structure: COC(=O)[C@@H](N)C(=O)O

27
C10H14O3
H 1.78 3.17 0.33
H -1.72 -0.48 -2.18
H -2.08 1.32 -0.75
H 2.09 -0.56 1.98
H 2.86 -0.34 -0.26
C 1.61 1.09 0.75
O 0.83 -1.34 -1.12
C -1.98 0.67 0.11
C 1.01 2.45 0.60
O 0.49 0.60 -2.22
H -0.60 -2.02 1.13
H 0.26 2.46 -0.19
C 2.20 0.48 -0.51
C -1.62 -1.25 -1.41
C 1.64 0.42 1.90
H 1.22 0.84 2.80
C 1.08 -0.03 -1.39
O -0.19 -3.04 -2.13
H -2.08 1.12 1.09
H 0.54 2.77 1.53
H 2.74 1.24 -1.08
H -2.32 -2.37 1.07
H -1.72 -1.04 2.07
C -1.59 -1.56 1.12
C -1.74 -0.63 -0.04
H -2.39 -2.00 -1.56
C -0.31 -1.96 -1.64

Structure: C=C(C)CC(=O)OC(=O)CC(=C)C

22
C6H9F3O2S2
C 0.74 -0.91 2.37
C -0.21 0.21 2.07
F 1.20 -2.45 -1.29
C 0.50 0.78 -2.39
S -1.02 1.70 -2.22
H 1.35 -0.67 3.23
H 0.70 0.71 -3.46
O 0.35 -0.54 -1.85
H -2.36 1.75 1.46
S -0.96 2.37 -0.30
H 1.39 -1.07 1.50
H -2.00 -0.76 1.50
C -1.28 -0.07 1.04
F 2.39 -0.68 -0.97
O -0.13 1.29 2.63
H 0.20 -1.84 2.54
H 1.30 1.30 -1.87
F 2.08 -1.40 -2.97
C -2.01 1.18 0.60
C 1.49 -1.25 -1.78
H -2.86 0.95 -0.04
H -0.85 -0.60 0.19

Structure: CC(=O)CCSSCOC(F)(F)F